Reaction enthalpies from bond strengths, computed (gas phase, 298.15 K, bond dissociation enthalpies in kcal/mol, ±0.5 kcal/mol):

C=Cc1nccc(C(C)C)n1 + [H][H] -> C=C + CC(C)c1ccncn1
Broken: C-C in C=Cc1nccc(C(C)C)n1 114.5, H-H in [H][H] 104.1
Formed: C-H in C=C 110.5, C-H in CC(C)c1ccncn1 108.4
ΔH = 218.6 - 218.9 = -0.3 kcal/mol

C=Cc1nccc(O)n1 + C -> C=CC + Oc1ccncn1
Broken: C-C in C=Cc1nccc(O)n1 115.1, C-H in C 104.7
Formed: C-C in C=CC 101.1, C-H in Oc1ccncn1 109.1
ΔH = 219.8 - 210.2 = 9.6 kcal/mol

C=Cc1nccc(S)n1 + C -> CS + C=Cc1ncccn1
Broken: S-C in C=Cc1nccc(S)n1 84.7, C-H in C 104.7
Formed: S-C in CS 74.4, C-H in C=Cc1ncccn1 106.0
ΔH = 189.4 - 180.4 = 9.0 kcal/mol

CC(=O)Nc1ccnc(CN)n1 + OO -> CC(=O)Nc1ccnc(CO)n1 + NO
Broken: C-N in CC(=O)Nc1ccnc(CN)n1 76.7, O-O in OO 50.1
Formed: C-O in CC(=O)Nc1ccnc(CO)n1 86.3, N-O in NO 63.6
ΔH = 126.8 - 149.9 = -23.1 kcal/mol